Computed bond dissociation enthalpies of CC(=O)Nc1ccc(C(N)=O)o1 (isolated molecules, 298.15 K, some bonds left out, ±2 kJ/mol)

bond: radicals formed; bond dissociation enthalpy (kJ/mol)
- C-N: acetyl radical, C[C]=O + [NH]c1ccc(C(N)=O)o1; 295.7
- N-H: CC(=O)[N]c1ccc(C(N)=O)o1 + hydrogen atom, [H]; 356.0
- C-C: methyl radical, [CH3] + NC(=O)c1ccc(N[C]=O)o1; 375.8
- C-H: [CH2]C(=O)Nc1ccc(C(N)=O)o1 + hydrogen atom, [H]; 408.8
- C-N: CC(=O)Nc1ccc([C]=O)o1 + amino radical, [NH2]; 412.1
- C-C: CC(=O)Nc1cc[c]o1 + N[C]=O; 463.7
- C-N: CC([NH])=O + NC(=O)c1cc[c]o1; 490.3
- C-H: CC(=O)Nc1c[c]c(C(N)=O)o1 + hydrogen atom, [H]; 505.0
- C-H: CC(=O)Nc1[c]cc(C(N)=O)o1 + hydrogen atom, [H]; 509.6